Enthalpies of isomers (calculated, gas phase, 298.15 K)

C10H18ClN3O (±1 kJ/mol)

| isomer | relative enthalpy (kJ/mol) |
| --- | --- |
| CN[C@]1(/C=N\O)C[C@H]2CC[C@H](Cl)C[C@H]2N1 | 10.2 |
| CN[C@]1(/C=N\O)C[C@H]2CC[C@H](Cl)C[C@@H]2N1 | 8.5 |
| CN[C@]1(/C=N/O)C[C@@H]2CC[C@H](Cl)C[C@@H]2N1 | 4.9 |
| CN[C@]1(/C=N/O)C[C@H]2CC[C@@H](Cl)C[C@H]2N1 | 0.0 |

C18H26S2 (±1.3 kJ/mol)

| isomer | relative enthalpy (kJ/mol) |
| --- | --- |
| C[C@H]([C@@H]1CSc2ccsc21)[C@@]12CCCC[C@H]1CCCC2 | 10.2 |
| C[C@H]([C@H]1CSc2ccsc21)[C@@]12CCCC[C@@H]1CCCC2 | 8.2 |
| C[C@H]([C@H]1CSc2ccsc21)[C@@]12CCCC[C@H]1CCCC2 | 7.9 |
| C[C@H]([C@@H]1CSc2ccsc21)[C@@]12CCCC[C@@H]1CCCC2 | 0.0 |

C6H13ClNOP (±1.9 kJ/mol)

| isomer | relative enthalpy (kJ/mol) |
| --- | --- |
| CP(C)CN(C=O)CCCl | 24.1 |
| CN(CCl)C(=O)CP(C)C | 0.0 |

C7H13BO2S (±0.9 kJ/mol)

| isomer | relative enthalpy (kJ/mol) |
| --- | --- |
| OB(O)C1C[C@H]2CSC[C@@H]2C1 | 14.2 |
| OB(O)[C@H]1C[C@@H]2CSC[C@@H]2C1 | 8.6 |
| OB(O)[C@@H]1C[C@@H]2CSC[C@@H]2C1 | 0.0 |

C9H13Cl (±0.8 kJ/mol)

| isomer | relative enthalpy (kJ/mol) |
| --- | --- |
| ClC/C=C\C=C/C1CCC1 | 12.5 |
| ClC/C=C\C=C\C1CCC1 | 6.0 |
| ClC/C=C/C=C\C1CCC1 | 5.7 |
| ClC/C=C/C=C/C1CCC1 | 0.0 |

C7H10O4 (±0.9 kJ/mol)

| isomer | relative enthalpy (kJ/mol) |
| --- | --- |
| COCC(=O)/C=C/[C@H](O)C=O | 2.7 |
| COCC(=O)/C=C\[C@H](O)C=O | 0.0 |

C12H18O (±1 kJ/mol)

| isomer | relative enthalpy (kJ/mol) |
| --- | --- |
| C=CC[C@H](C=C)C[C@@H](C=C)[C@H]1CO1 | 5.3 |
| C=CC[C@H](C=C)C[C@H](C=C)[C@@H]1CO1 | 3.3 |
| C=CC[C@H](C=C)C[C@@H](C=C)[C@@H]1CO1 | 0.7 |
| C=CC[C@H](C=C)C[C@H](C=C)[C@H]1CO1 | 0.0 |

C6H13NO (±1.5 kJ/mol)

| isomer | relative enthalpy (kJ/mol) |
| --- | --- |
| COC/C(C)=C/CN | 61.6 |
| C=C(C)C[C@H](N)CO | 0.0 |